**Calculated bonds broken and formed (isolated molecules, 298.15 K, bond dissociation enthalpies in kJ/mol, from a machine-learned potential, ±2 kJ/mol)**

COc1coc(C)n1 + water (O) → COc1coc(O)n1 + methane (C); broken C-C in COc1coc(C)n1 474.8, O-H in water (O) 496.4; formed C-O in COc1coc(O)n1 510.2, C-H in methane (C) 438.0; ΔH 971.2 - 948.2 = 23.0 kJ/mol

COc1coc(C2CC2)n1 + hydrogen bromide (Br) → COc1coc(Br)n1 + cyclopropane (C1CC1); broken C-C in COc1coc(C2CC2)n1 514.0, Br-H in hydrogen bromide (Br) 364.7; formed C-Br in COc1coc(Br)n1 351.9, C-H in cyclopropane (C1CC1) 454.7; ΔH 878.7 - 806.6 = 72.1 kJ/mol